Calculated conformers (gas phase, atoms numbered as in the SMILES, hydrogens last, ±0.4 kJ/mol)

**O=C1OC[C@@H](B(O)O)[C@H]1c1ccc(Cl)cc1**

conformer: shape, ΔE (kJ/mol)
- 1: C4-C5-B6-O7 64°; C5-B6-O7-H20 9°; C5-B6-O8-H21 178°; C5-C9-C10-C11 79°, 0.00
- 2: C4-C5-B6-O7 -144°; C5-B6-O7-H20 -178°; C5-B6-O8-H21 0°; C5-C9-C10-C11 -86°, 0.39
- 3: C4-C5-B6-O7 16°; C5-B6-O7-H20 178°; C5-B6-O8-H21 2°; C5-C9-C10-C11 -93°, 1.20

**CC(=O)c1cccc(C(=O)OCC(=O)O)c1**

- 1: C1-C2-C4-C5 -178°; C7-C8-C9-O10 180°; C8-C9-O11-C12 177°; C9-O11-C12-C13 -74°; O11-C12-C13-O14 -5°, 0.00
- 2: C1-C2-C4-C5 -180°; C7-C8-C9-O10 3°; C8-C9-O11-C12 -175°; C9-O11-C12-C13 75°; O11-C12-C13-O14 3°, 0.60
- 3: C1-C2-C4-C5 -179°; C7-C8-C9-O10 2°; C8-C9-O11-C12 -177°; C9-O11-C12-C13 74°; O11-C12-C13-O14 6°, 0.61
- 4: C1-C2-C4-C5 177°; C7-C8-C9-O10 -179°; C8-C9-O11-C12 -179°; C9-O11-C12-C13 69°; O11-C12-C13-O14 -167°, 3.39
- 5: C1-C2-C4-C5 -179°; C7-C8-C9-O10 3°; C8-C9-O11-C12 -178°; C9-O11-C12-C13 71°; O11-C12-C13-O14 -170°, 4.00

**CC(C)[C@@H]1CN1C#N**

- 1: C1-C2-C4-C5 148°, 0.00
- 2: C1-C2-C4-C5 150°, 1.58
- 3: C1-C2-C4-C5 -96°, 3.85
- 4: C1-C2-C4-C5 -118°, 11.14
- 5: C1-C2-C4-C5 13°, 11.78

**C=Cc1ccncc1F**

- 1: C1-C2-C3-C4 -13°, 0.00
- 2: C1-C2-C3-C4 180°, 1.10

**O=C/C=C/c1cccs1**

- 1: O1-C2-C3-C4 -180°; C3-C4-C5-C6 -180°, 0.00
- 2: O1-C2-C3-C4 180°; C3-C4-C5-C6 0°, 4.00
- 3: O1-C2-C3-C4 0°; C3-C4-C5-C6 0°, 11.82

**O=C/C=C\c1cccs1**

- 1: O1-C2-C3-C4 -179°; C3-C4-C5-C6 179°, 0.00
- 2: O1-C2-C3-C4 171°; C3-C4-C5-C6 -35°, 1.73
- 3: O1-C2-C3-C4 0°; C3-C4-C5-C6 0°, 4.14
- 4: O1-C2-C3-C4 180°; C3-C4-C5-C6 -1°, 6.96